## Bond dissociation enthalpies, calculated (isolated molecules, 298.15 K, some bonds left out, ±2 kJ/mol)

### Nc1ccc(C2CSCS2)cc1

bond	radicals formed	bond dissociation enthalpy (kJ/mol)
C-H	Nc1ccc([C]2CSCS2)cc1 + hydrogen atom, [H]	342
C-H	Nc1ccc(C2CS[CH]S2)cc1 + hydrogen atom, [H]	361
N-H	[NH]c1ccc(C2CSCS2)cc1 + hydrogen atom, [H]	381
C-H	Nc1ccc(C2[CH]SCS2)cc1 + hydrogen atom, [H]	381
C-C	Nc1cc[c]cc1 + [CH]1CSCS1	399
C-N	amino radical, [NH2] + [c]1ccc(C2CSCS2)cc1	438
C-H	Nc1c[c]c(C2CSCS2)cc1 + hydrogen atom, [H]	471
C-H	Nc1[c]cc(C2CSCS2)cc1 + hydrogen atom, [H]	473

### 3-(4-chlorophenyl)pyridine, Clc1ccc(-c2cccnc2)cc1

bond	radicals formed	bond dissociation enthalpy (kJ/mol)
C-Cl	chlorine atom, [Cl] + [c]1ccc(-c2cccnc2)cc1	406
C-H	Clc1ccc(-c2[c]nccc2)cc1 + hydrogen atom, [H]	446
C-H	Clc1ccc(-c2cc[c]nc2)cc1 + hydrogen atom, [H]	451
C-H	Clc1ccc(-c2[c]ccnc2)cc1 + hydrogen atom, [H]	469
C-H	Clc1c[c]c(-c2cccnc2)cc1 + hydrogen atom, [H]	472
C-H	Clc1ccc(-c2c[c]cnc2)cc1 + hydrogen atom, [H]	473
C-H	Clc1[c]cc(-c2cccnc2)cc1 + hydrogen atom, [H]	479
C-C	Clc1cc[c]cc1 + [c]1cccnc1	497

### Nc1ccc(CC(=O)C=CCC(=O)O)cc1

bond	radicals formed	bond dissociation enthalpy (kJ/mol)
C-C	[CH2]c1ccc(N)cc1 + O=[C]C=CCC(=O)O	298
C-C	[CH2]C=CC(=O)Cc1ccc(N)cc1 + O=[C]O	314
C-H	Nc1ccc([CH]C(=O)C=CCC(=O)O)cc1 + hydrogen atom, [H]	331
C-H	Nc1ccc(CC(=O)C=C[CH]C(=O)O)cc1 + hydrogen atom, [H]	337
N-H	[NH]c1ccc(CC(=O)C=CCC(=O)O)cc1 + hydrogen atom, [H]	380
C-C	[CH]=CC(=O)Cc1ccc(N)cc1 + [CH2]C(=O)O	407
C-C	Nc1ccc(C[C]=O)cc1 + [CH]=CCC(=O)O	407
C-C	Nc1cc[c]cc1 + [CH2]C(=O)C=CCC(=O)O	411
C-N	amino radical, [NH2] + O=C(O)CC=CC(=O)Cc1cc[c]cc1	437
C-H	Nc1ccc(CC(=O)C=[C]CC(=O)O)cc1 + hydrogen atom, [H]	450
C-O	Nc1ccc(CC(=O)C=CC[C]=O)cc1 + hydroxyl radical, [OH]	459
C-H	Nc1ccc(CC(=O)[C]=CCC(=O)O)cc1 + hydrogen atom, [H]	460
O-H	Nc1ccc(CC(=O)C=CCC([O])=O)cc1 + hydrogen atom, [H]	463
C-H	Nc1c[c]c(CC(=O)C=CCC(=O)O)cc1 + hydrogen atom, [H]	471
C-H	Nc1[c]cc(CC(=O)C=CCC(=O)O)cc1 + hydrogen atom, [H]	475

### O=C(O)C(O)C(=O)OCS

bond	radicals formed	bond dissociation enthalpy (kJ/mol)
C-C	O=[C]O + O=C([CH]O)OCS	306
C-C	O=C(O)[CH]O + O=[C]OCS	312
C-S	[CH2]OC(=O)C(O)C(=O)O + sulfanyl radical, [SH]	314
C-H	O=C(O)[C](O)C(=O)OCS + hydrogen atom, [H]	351
C-O	[O]C(=O)C(O)C(=O)O + [CH2]S	358
C-O	O=C(O)[CH]C(=O)OCS + hydroxyl radical, [OH]	362
S-H	O=C(O)C(O)C(=O)OC[S] + hydrogen atom, [H]	367
C-H	O=C(O)C(O)C(=O)O[CH]S + hydrogen atom, [H]	410
C-O	O=[C]C(O)C(=O)O + [O]CS	417
C-O	O=[C]C(O)C(=O)OCS + hydroxyl radical, [OH]	457
O-H	[O]C(C(=O)O)C(=O)OCS + hydrogen atom, [H]	467

### Fc1ccc2nc(F)[nH]c2c1

bond	radicals formed	bond dissociation enthalpy (kJ/mol)
N-H	FC1=Nc2ccc(F)cc2[N]1 + hydrogen atom, [H]	394
C-H	Fc1c[c]c2nc(F)[nH]c2c1 + hydrogen atom, [H]	482
C-H	Fc1[c]cc2nc(F)[nH]c2c1 + hydrogen atom, [H]	484
C-H	Fc1[c]c2[nH]c(F)nc2cc1 + hydrogen atom, [H]	487
C-F	fluorine atom, [F] + Fc1nc2cc[c]cc2[nH]1	527
C-F	Fc1ccc2n[c][nH]c2c1 + fluorine atom, [F]	543

### NC(=O)COC(=O)C(N)Br

bond	radicals formed	bond dissociation enthalpy (kJ/mol)
C-Br	N[CH]C(=O)OCC(N)=O + bromine atom, [Br]	227
C-N	NC(=O)COC(=O)[CH]Br + amino radical, [NH2]	364
C-C	N[C]=O + [CH2]OC(=O)C(N)Br	366
C-H	N[C](Br)C(=O)OCC(N)=O + hydrogen atom, [H]	370
C-O	[CH2]C(N)=O + NC(Br)C([O])=O	375
C-C	NC(=O)CO[C]=O + N[CH]Br	379
C-H	NC(=O)[CH]OC(=O)C(N)Br + hydrogen atom, [H]	398
C-O	NC(=O)C[O] + NC(Br)[C]=O	422
C-N	amino radical, [NH2] + NC(Br)C(=O)OC[C]=O	428
N-H	[NH]C(Br)C(=O)OCC(N)=O + hydrogen atom, [H]	447
N-H	[NH]C(=O)COC(=O)C(N)Br + hydrogen atom, [H]	490

### CS(=O)(=O)OCBr

bond	radicals formed	bond dissociation enthalpy (kJ/mol)
C-Br	[CH2]OS(C)(=O)=O + bromine atom, [Br]	276
O-S	C[S](=O)=O + [O]CBr	312
C-S	methyl radical, [CH3] + O=[S](=O)OCBr	320
C-O	CS([O])(=O)=O + [CH2]Br	344
C-H	CS(=O)(=O)O[CH]Br + hydrogen atom, [H]	405
C-H	[CH2]S(=O)(=O)OCBr + hydrogen atom, [H]	442

### CCN1CC(N)CC1=O

bond	radicals formed	bond dissociation enthalpy (kJ/mol)
C-C	methyl radical, [CH3] + [CH2]N1CC(N)CC1=O	346
C-N	CCN1C[CH]CC1=O + amino radical, [NH2]	355
C-H	CCN1C[C](N)CC1=O + hydrogen atom, [H]	382
C-H	CCN1[CH]C(N)CC1=O + hydrogen atom, [H]	387
C-H	C[CH]N1CC(N)CC1=O + hydrogen atom, [H]	388
C-N	ethyl radical, [CH2]C + NC1C[N]C(=O)C1	395
C-H	CCN1CC(N)[CH]C1=O + hydrogen atom, [H]	401
N-H	CCN1CC([NH])CC1=O + hydrogen atom, [H]	420
C-H	[CH2]CN1CC(N)CC1=O + hydrogen atom, [H]	427